Computed reaction enthalpies from bond strengths (gas phase, 298.15 K, bond dissociation enthalpies in kJ/mol, ±2 kJ/mol):

COOC=CCC(=O)O + C (methane) -> CC (ethane) + O=C(O)CC=COO: ΔH -19 kJ/mol
  broken: C-O in COOC=CCC(=O)O 287, C-H in C (methane) 438
  formed: C-C in CC (ethane) 377, O-H in O=C(O)CC=COO 367